## Calculated geometry (gas phase, Å, at the energy minimum)

### CC(C)[C@]1([N+](=O)[O-])CCCNC1, C8H16N2O2

Rotational constants (GHz): 1.263, 0.864, 0.737

28
C8H16N2O2
C -0.1764 -2.5954 -0.7505
C 0.7449 -1.4274 -0.4056
C 1.5317 -1.7514 0.8620
C -0.0045 -0.0804 -0.3036
N -0.7740 0.0382 -1.6205
O -0.1128 0.1939 -2.6351
O -1.9928 -0.0596 -1.6029
C 0.9490 1.1130 -0.2527
C 0.1906 2.4329 -0.1637
C -0.7710 2.4053 1.0210
N -1.6871 1.2721 0.9986
C -0.9987 0.0004 0.8589
H -0.7073 -2.4424 -1.6890
H -0.9136 -2.7655 0.0341
H 0.4149 -3.5047 -0.8498
H 1.4556 -1.3015 -1.2262
H 2.1396 -2.6378 0.6855
H 0.8682 -1.9726 1.6975
H 2.2019 -0.9470 1.1580
H 1.6108 1.0851 -1.1166
H 1.5624 0.9978 0.6424
H 0.8970 3.2579 -0.0600
H -0.3683 2.6055 -1.0876
H -1.3605 3.3200 1.0639
H -0.1950 2.3489 1.9499
H -2.3448 1.3730 0.2367
H -1.7396 -0.7912 0.7858
H -0.4201 -0.1669 1.7698

### Cc1ncccc1[C@H](O)[C@H]1CCc2cn(C(C)(C)C)nc2C1, C18H25N3O

Rotational constants (GHz): 0.514, 0.140, 0.124

47
C18H25N3O
C 1.8351 2.4034 -3.2397
C 2.8600 1.5180 -2.5861
N 3.6100 0.7921 -3.4273
C 4.5332 -0.0229 -2.9161
C 4.7682 -0.1561 -1.5548
C 3.9968 0.5988 -0.6860
C 3.0189 1.4499 -1.1942
C 2.1799 2.2513 -0.2255
O 3.0134 2.9060 0.7316
C 1.2123 1.3722 0.5627
C 0.4067 2.1953 1.5721
C -0.3758 1.2968 2.5328
C -1.0946 0.2406 1.7544
C -2.1189 -0.6268 2.0777
N -2.3582 -1.3860 0.9800
C -3.3376 -2.4658 0.7867
C -4.1443 -2.6503 2.0626
C -2.5789 -3.7469 0.4557
C -4.2584 -2.0780 -0.3654
N -1.5439 -1.0645 -0.0436
C -0.7798 -0.0800 0.4244
C 0.2706 0.6134 -0.3782
H 0.8222 2.0761 -3.0051
H 1.9288 3.4398 -2.9152
H 1.9740 2.3560 -4.3152
H 5.1116 -0.5906 -3.6338
H 5.5314 -0.8289 -1.1920
H 4.1471 0.5425 0.3838
H 1.5951 2.9979 -0.7714
H 3.6929 3.3842 0.2516
H 1.8163 0.6439 1.1168
H -0.2908 2.8339 1.0198
H 1.0756 2.8466 2.1308
H 0.3229 0.8380 3.2380
H -1.0702 1.8955 3.1237
H -2.6760 -0.7523 2.9882
H -3.5087 -2.9405 2.8986
H -4.8711 -3.4443 1.9005
H -4.6881 -1.7438 2.3261
H -1.9119 -4.0157 1.2744
H -1.9855 -3.6086 -0.4448
H -3.2838 -4.5627 0.2969
H -4.8016 -1.1638 -0.1272
H -3.6767 -1.9114 -1.2688
H -4.9785 -2.8757 -0.5465
H 0.8152 -0.1035 -0.9935
H -0.2047 1.3272 -1.0592

### CCO[C@]1(C)NCCC[C@@H]1NC, C9H20N2O

Rotational constants (GHz): 1.258, 0.724, 0.565

32
C9H20N2O
C 1.0924 0.5204 -3.6261
C 1.3201 -0.3058 -2.3832
O 0.7399 0.4008 -1.2925
C 0.5320 -0.3418 -0.1003
C 1.8348 -0.9754 0.3683
N -0.4674 -1.3710 -0.3830
C -0.9329 -2.0586 0.8247
C -1.4735 -1.1027 1.8838
C -0.4505 -0.0145 2.1930
C 0.0148 0.6935 0.9178
N -1.0892 1.4263 0.3091
C -1.5075 2.5874 1.0773
H 1.5593 0.0434 -4.4868
H 1.5225 1.5134 -3.5058
H 0.0273 0.6276 -3.8236
H 2.3912 -0.4401 -2.2092
H 0.8578 -1.2894 -2.4707
H 2.6144 -0.2153 0.3923
H 1.7452 -1.4031 1.3626
H 2.1287 -1.7718 -0.3119
H -1.2614 -0.8722 -0.7739
H -1.6982 -2.7739 0.5243
H -0.1029 -2.6403 1.2305
H -2.3881 -0.6400 1.5093
H -1.7284 -1.6527 2.7916
H 0.4156 -0.4476 2.6969
H -0.8647 0.7177 2.8859
H 0.8498 1.3681 1.1667
H -0.7776 1.7251 -0.6052
H -0.6680 3.2207 1.3957
H -2.1827 3.1899 0.4734
H -2.0528 2.2820 1.9690

### C=C[C@H](C)N=O, C4H7NO

Rotational constants (GHz): 5.276, 2.695, 1.993

13
C4H7NO
C -1.7663 -0.9557 0.6216
C -0.9162 -0.4420 -0.2646
C 0.4892 -0.0586 0.0696
C 0.7775 1.4052 -0.2376
N 1.3902 -0.8524 -0.8263
O 2.2318 -1.4747 -0.2283
H -1.4691 -1.1330 1.6465
H -2.7801 -1.2056 0.3458
H -1.2262 -0.2755 -1.2899
H 0.7346 -0.3103 1.1022
H 0.1366 2.0391 0.3712
H 0.5807 1.6173 -1.2875
H 1.8173 1.6461 -0.0228

### CCc1cc(NC(C)=O)oc1C(C)=O, C10H13NO3

Rotational constants (GHz): 1.227, 0.387, 0.303

27
C10H13NO3
C -0.5872 -0.2893 -3.5190
C 0.6475 0.1682 -2.7434
C 0.4036 0.1712 -1.2699
C 0.7692 -0.8590 -0.3511
C 0.3204 -0.4408 0.8646
N 0.3586 -0.9669 2.1404
C 0.9118 -2.1857 2.4573
C 0.7864 -2.5763 3.9069
O 1.4360 -2.8916 1.6233
O -0.2920 0.7536 0.7922
C -0.2428 1.1314 -0.5404
C -0.8359 2.4092 -0.9015
C -1.4060 3.2499 0.2119
O -0.8589 2.7717 -2.0668
H -0.8956 -1.2860 -3.2055
H -1.4115 0.3999 -3.3475
H -0.3796 -0.3155 -4.5876
H 1.4875 -0.4938 -2.9550
H 0.9182 1.1725 -3.0640
H 1.2937 -1.7743 -0.5489
H -0.0626 -0.4114 2.8637
H 1.7062 -3.0654 4.2124
H -0.0266 -3.2944 4.0027
H 0.5862 -1.7297 4.5598
H -2.1710 2.6940 0.7529
H -1.8306 4.1525 -0.2149
H -0.6248 3.5059 0.9272

### O=[N+]([O-])c1ccc([C@H]2C=C2OC(F)(F)F)cc1, C10H6F3NO3

Rotational constants (GHz): 1.035, 0.219, 0.208

23
C10H6F3NO3
O -2.3525 -3.4026 2.0928
N -2.7360 -2.2576 1.9033
O -3.8752 -1.8625 2.1030
C -1.7573 -1.2873 1.4002
C -0.4505 -1.7025 1.1888
C 0.4689 -0.7814 0.7122
C 0.0892 0.5360 0.4489
C 1.0614 1.5414 -0.0727
C 2.5649 1.4343 0.2434
C 2.1867 1.1535 -0.9520
O 2.5522 0.7332 -2.1831
C 1.5309 0.6443 -3.0853
F 2.0554 0.2600 -4.2271
F 0.9227 1.8113 -3.2552
F 0.6178 -0.2388 -2.7050
C -1.2324 0.9189 0.6735
C -2.1682 0.0116 1.1519
H -0.1763 -2.7247 1.3957
H 1.4914 -1.0890 0.5401
H 0.6325 2.5342 -0.1899
H 3.3009 1.5376 1.0154
H -1.5328 1.9381 0.4704
H -3.1939 0.2920 1.3307